Reaction energies (computed, gas phase, 298.15 K, ±2 kJ/mol)

reaction                                                               ΔH (kJ/mol)
NS(=O)(=O)c1cnsc1 + O[N+](=O)[O-] → NS(=O)(=O)c1cnsc1[N+](=O)[O-] + O  -81.2
NS(=O)(=O)c1cnsc1 + ClCl → NS(=O)(=O)c1cnsc1Cl + Cl                    -97.9
C=COCB(O)O + Cl → OB(O)COCCCl                                          -41.3
C=COCB(O)O + O → CC(O)OCB(O)O                                          -68.0
C=CCC(=NO)S(C)=O + Cl → CS(=O)C(CCCCl)=NO                              -64.2
C=CCC(=NO)S(C)=O + [H][H] → CCCC(=NO)S(C)=O                            -128.3
CCNC(=O)C(N)F + ClCl → CCNC(=O)C(N)(F)Cl + Cl                          -133.3
CCNC(=O)C(N)F + C → CC + CNC(=O)C(N)F                                  18.8
C=CCCOCCCl + Br → CC(Br)CCOCCCl                                        -85.7
C=CCCOCCCl + Cl → ClCCCCOCCCl                                          -60.4
CSC(CN)CC(=O)O → CSC(C)CN + O=C=O                                      -29.3
CSC(CN)CC(=O)O + OO → CS(=O)C(CN)CC(=O)O + O                           -218.8
SCC=NCS + C → CC=NCS + CS                                              12.7
SCC=NCS + ClCl → SCC=NC(S)Cl + Cl                                      -121.8
Cc1cocc1Cl + O[N+](=O)[O-] → Cc1c(Cl)coc1[N+](=O)[O-] + O              -105.6
Cc1cocc1Cl + ClCl → ClCc1cocc1Cl + Cl                                  -108.2